# Reaction enthalpies from bond strengths (computed, isolated molecules, 298.15 K, bond dissociation enthalpies in kJ/mol, from a machine-learned potential, ±1.9 kJ/mol)

OCC1C=CNC=C1 + BrBr → BrC1C=CNC=C1 + OCBr; broken C-C in OCC1C=CNC=C1 249.9, Br-Br in BrBr 192.5; formed C-Br in BrC1C=CNC=C1 205.2, C-Br in OCBr 287.5; ΔH 442.4 - 492.7 = -50.3 kJ/mol

CCCOCO + [H][H] → CO + CCCO; broken C-O in CCCOCO 373.3, H-H in [H][H] 435.4; formed C-H in CO 401.6, O-H in CCCO 437.6; ΔH 808.7 - 839.2 = -30.5 kJ/mol

NC1CCCN1 + ClCl → Cl + NC1CC(Cl)CN1; broken H-C in NC1CCCN1 408.7, Cl-Cl in ClCl 242.0; formed H-Cl in Cl 431.1, C-Cl in NC1CC(Cl)CN1 354.3; ΔH 650.7 - 785.4 = -134.7 kJ/mol